Bond lengths and angles, computed (isolated molecules, atoms numbered as in the SMILES, hydrogens last)

**O=C(Nc1cc2c(S)nnnc2cc1F)N[C@H]1C[C@H]2CCC[C@H]21**

bond	length (Å)
O1=C2	1.214
C2-N3	1.389
N3-C4	1.385
C4:C5	1.380
C5:C6	1.409
C6:C7	1.420
C7-S8	1.750
C7:N9	1.314
N9:N10	1.362
N10:N11	1.286
N11:C12	1.367
C12:C13	1.411
C13:C14	1.358
C14-F15	1.346
C2-N16	1.367
N16-C17	1.446
C17-C18	1.539
C18-C19	1.550
C19-C20	1.525
C20-C21	1.532
C21-C22	1.533
C22-C23	1.528
C14:C4	1.422
C23-C17	1.554
C12:C6	1.399
C23-C19	1.564

angle	value (degrees)
O1-C2-N3	123.5
O1-C2-N16	123.2
N3-C2-N16	113.3
C2-N3-C4	126.3
N3-C4-C5	126.1
N3-C4-C14	115.9
C5-C4-C14	118.1
C4-C5-C6	119.0
C5-C6-C7	124.9
C5-C6-C12	121.6
C7-C6-C12	113.5
C6-C7-S8	119.8
C6-C7-N9	122.4
S8-C7-N9	117.8

**O=C(Nc1cc2c(S)nnnc2cc1F)N[C@H]1C[C@H]2CCC[C@@H]21**

bond	length (Å)
O1=C2	1.216
C2-N3	1.386
N3-C4	1.386
C4:C5	1.380
C5:C6	1.409
C6:C7	1.420
C7-S8	1.750
C7:N9	1.315
N9:N10	1.363
N10:N11	1.286
N11:C12	1.368
C12:C13	1.410
C13:C14	1.358
C14-F15	1.346
C2-N16	1.365
N16-C17	1.440
C17-C18	1.558
C18-C19	1.548
C19-C20	1.514
C20-C21	1.573
C21-C22	1.575
C22-C23	1.517
C14:C4	1.421
C23-C17	1.556
C12:C6	1.399
C23-C19	1.511

angle	value (degrees)
O1-C2-N3	123.6
O1-C2-N16	122.9
N3-C2-N16	113.4
C2-N3-C4	125.8
N3-C4-C5	126.1
N3-C4-C14	115.9
C5-C4-C14	118.0
C4-C5-C6	119.0
C5-C6-C7	124.9
C5-C6-C12	121.6
C7-C6-C12	113.6
C6-C7-S8	119.8
C6-C7-N9	122.4
S8-C7-N9	117.8

**O=C(Nc1cc2c(nn1)CCCCCO2)c1ccncn1**

bond	length (Å)
O1=C2	1.218
C2-N3	1.354
N3-C4	1.393
C4:C5	1.394
C5:C6	1.377
C6:C7	1.405
C7:N8	1.336
N8:N9	1.323
C7-C10	1.513
C10-C11	1.526
C11-C12	1.530
C12-C13	1.526
C13-C14	1.514
C14-O15	1.437
C2-C16	1.507
C16:C17	1.385
C17:C18	1.387
C18:N19	1.335
N19:C20	1.332
C20:N21	1.332
N9:C4	1.331
N21:C16	1.335
O15-C6	1.364

angle	value (degrees)
O1-C2-N3	126.2
O1-C2-C16	120.9
N3-C2-C16	112.9
C2-N3-C4	127.8
N3-C4-C5	124.1
N3-C4-N9	112.6
C5-C4-N9	123.3
C4-C5-C6	116.3
C5-C6-C7	119.1
C5-C6-O15	119.0
C7-C6-O15	121.9
C6-C7-N8	120.2
C6-C7-C10	126.6
N8-C7-C10	113.2

**O=C(Nc1cc2ccccc2cn1)[C@]12CCC[C@H]1CCCN2**

bond	length (Å)
O1=C2	1.220
C2-N3	1.359
N3-C4	1.394
C4:C5	1.376
C5:C6	1.412
C6:C7	1.418
C7:C8	1.371
C8:C9	1.415
C9:C10	1.370
C10:C11	1.415
C11:C12	1.414
C12:N13	1.310
C2-C14	1.533
C14-C15	1.533
C15-C16	1.536
C16-C17	1.546
C17-C18	1.540
C18-C19	1.525
C19-C20	1.525
C20-C21	1.522
C21-N22	1.466
N13:C4	1.360
C18-C14	1.539
C11:C6	1.414
N22-C14	1.465

angle	value (degrees)
O1-C2-N3	124.7
O1-C2-C14	121.8
N3-C2-C14	113.5
C2-N3-C4	128.5
N3-C4-C5	124.3
N3-C4-N13	111.8
C5-C4-N13	123.9
C4-C5-C6	118.3
C5-C6-C7	122.8
C5-C6-C11	118.6
C7-C6-C11	118.6
C6-C7-C8	120.2
C7-C8-C9	120.9
C8-C9-C10	120.0

**O=C(Nc1cc2ccccc2cn1)[C@H]1CC[C@@H]2CCCC[C@@H]2C1**

bond	length (Å)
O1=C2	1.217
C2-N3	1.370
N3-C4	1.397
C4:C5	1.375
C5:C6	1.412
C6:C7	1.418
C7:C8	1.371
C8:C9	1.415
C9:C10	1.370
C10:C11	1.415
C11:C12	1.414
C12:N13	1.310
C2-C14	1.517
C14-C15	1.535
C15-C16	1.524
C16-C17	1.528
C17-C18	1.530
C18-C19	1.526
C19-C20	1.525
C20-C21	1.525
C21-C22	1.530
C22-C23	1.529
N13:C4	1.360
C23-C14	1.526
C11:C6	1.414
C22-C17	1.536

angle	value (degrees)
O1-C2-N3	123.3
O1-C2-C14	122.7
N3-C2-C14	113.9
C2-N3-C4	128.5
N3-C4-C5	124.6
N3-C4-N13	111.5
C5-C4-N13	124.0
C4-C5-C6	118.2
C5-C6-C7	122.7
C5-C6-C11	118.7
C7-C6-C11	118.7
C6-C7-C8	120.2
C7-C8-C9	120.9
C8-C9-C10	120.0

**O=C(Nc1cc2ccccc2cn1)n1ccnc1SC(F)(F)F**

bond	length (Å)
O1=C2	1.208
C2-N3	1.346
N3-C4	1.404
C4:C5	1.373
C5:C6	1.413
C6:C7	1.417
C7:C8	1.371
C8:C9	1.415
C9:C10	1.370
C10:C11	1.415
C11:C12	1.415
C12:N13	1.310
C2-N14	1.439
N14:C15	1.378
C15:C16	1.362
C16:N17	1.373
N17:C18	1.310
C18-S19	1.747
S19-C20	1.815
C20-F21	1.324
C20-F22	1.329
C20-F23	1.333
N13:C4	1.357
C18:N14	1.391
C11:C6	1.413

angle	value (degrees)
O1-C2-N3	126.5
O1-C2-N14	118.6
N3-C2-N14	114.9
C2-N3-C4	126.7
N3-C4-C5	125.1
N3-C4-N13	110.6
C5-C4-N13	124.3
C4-C5-C6	118.0
C5-C6-C7	122.6
C5-C6-C11	118.6
C7-C6-C11	118.8
C6-C7-C8	120.1
C7-C8-C9	120.9
C8-C9-C10	120.1